# Computed electron affinities of radicals (gas phase, 298.15 K, ±0.6 kcal/mol)

{"radical": "[NH]Cc1ccc(N)cn1", "anion": "[NH-]Cc1ccc(N)cn1", "electron_affinity_kcal_per_mol": 20.7}
{"radical": "CP(C)C([CH]C#N)c1ccccc1", "anion": "CP(C)C([CH-]C#N)c1ccccc1", "electron_affinity_kcal_per_mol": 40.9}
{"radical": "[NH]c1ccc(CN)nc1", "anion": "[NH-]c1ccc(CN)nc1", "electron_affinity_kcal_per_mol": 44.5}
{"radical": "[CH2]C(=O)c1c[nH]c2cc(C(=O)O)ccc12", "anion": "[CH2-]C(=O)c1c[nH]c2cc(C(=O)O)ccc12", "electron_affinity_kcal_per_mol": 48.2}
{"radical": "CC(=O)C1=C[N]c2cc(C(=O)O)ccc21", "anion": "CC(=O)c1c[n-]c2cc(C(=O)O)ccc12", "electron_affinity_kcal_per_mol": 79.7}
{"radical": "CC(=O)c1c[nH]c2cc(C([O])=O)ccc12", "anion": "CC(=O)c1c[nH]c2cc(C(=O)[O-])ccc12", "electron_affinity_kcal_per_mol": 85.2}